# Reaction energies (computed, gas phase, 298.15 K, from a machine-learned potential, ±3 kJ/mol)

reaction	type	reaction enthalpy (kJ/mol)	ΔG (kJ/mol)
C=CC(C#CC)OC#N + BrBr (bromine) -> CC#CC(OC#N)C(Br)CBr	addition of bromine to the C=C bond	-113.0	-63.5
C=CC(C#CC)OC#N + O (water) -> C=CC(C#CC)OC(N)=O	addition of water to the C≡N bond	-166.9	-118.9
C=CC(C#CC)OC#N + Cl (hydrogen chloride) -> CC#CC(CCCl)OC#N	addition of hydrogen chloride to the C=C bond	-70.3	-24.5
C=CC(C#CC)OC#N + Cl (hydrogen chloride) -> CC#CC(OC#N)C(C)Cl	addition of hydrogen chloride to the C=C bond	-69.5	-24.1
C=CC(C#CC)OC#N + Br (hydrogen bromide) -> CC#CC(OC#N)C(C)Br	addition of hydrogen bromide to the C=C bond	-77.9	-31.4
C=CC(C#CC)OC#N + [H][H] (hydrogen) -> CC#CC(CC)OC#N	hydrogenation of the C=C bond	-136.2	-99.8
C=CC(C#CC)OC#N + [H][H] (hydrogen) -> C=CC(C=CC)OC#N	hydrogenation of the C#C bond to C=C	-176.9	-136.2
C=CC(C#CC)OC#N + ClCl (chlorine) -> C=CC(C#CCCl)OC#N + Cl (hydrogen chloride)	chlorination of a saturated carbon	-95.0	-91.0